Bonds broken and formed (calculated, isolated molecules, 298.15 K, bond dissociation enthalpies in kJ/mol, machine-learned potential, ±2 kJ/mol):

COCNS(=O)(=O)CO + [H][H] → COC + NS(=O)(=O)CO
Broken: C-N in COCNS(=O)(=O)CO 383.4, H-H in [H][H] 435.4
Formed: C-H in COC 402.0, N-H in NS(=O)(=O)CO 449.2
ΔH = 818.8 - 851.2 = -32.4 kJ/mol